Computed bond strengths (gas phase, 298.15 K, ±0.02 eV)

**C=CCCc1cccc(S(C)(=O)=O)c1**

bond: radicals formed | bond dissociation enthalpy (eV)
C-C: [CH2]C=C + [CH2]c1cccc(S(C)(=O)=O)c1 | 2.762
C-S: C=CCCc1cccc([S](=O)=O)c1 + [CH3] | 3.117
C-S: C=CCCc1c[c]ccc1 + C[S](=O)=O | 3.627
C-H: C=C[CH]Cc1cccc(S(C)(=O)=O)c1 + [H] | 3.726
C-H: C=CC[CH]c1cccc(S(C)(=O)=O)c1 + [H] | 3.832
C-C: [CH]=C + [CH2]Cc1cccc(S(C)(=O)=O)c1 | 4.390
C-C: [CH2]CC=C + CS(=O)(=O)c1c[c]ccc1 | 4.524
C-H: [CH2]S(=O)(=O)c1cccc(CCC=C)c1 + [H] | 4.527
C-H: C=[C]CCc1cccc(S(C)(=O)=O)c1 + [H] | 4.680
C-H: [CH]=CCCc1cccc(S(C)(=O)=O)c1 + [H] | 4.822
C-H: C=CCCc1[c]ccc(S(C)(=O)=O)c1 + [H] | 4.890
C-H: C=CCCc1c[c]cc(S(C)(=O)=O)c1 + [H] | 4.900
C-H: C=CCCc1[c]c(S(C)(=O)=O)ccc1 + [H] | 4.940
C-H: C=CCCc1cc[c]c(S(C)(=O)=O)c1 + [H] | 4.979

**C=CCCc1cccc(SC)c1**

C-C: [CH2]C=C + [CH2]c1cccc(SC)c1 | 2.718
C-S: C=CCCc1cccc([S])c1 + [CH3] | 2.904
C-S: C=CCCc1c[c]ccc1 + C[S] | 3.738
C-H: C=C[CH]Cc1cccc(SC)c1 + [H] | 3.758
C-H: C=CC[CH]c1cccc(SC)c1 + [H] | 3.876
C-H: [CH2]Sc1cccc(CCC=C)c1 + [H] | 4.066
C-C: [CH]=C + [CH2]Cc1cccc(SC)c1 | 4.363
C-C: [CH2]CC=C + CSc1c[c]ccc1 | 4.460
C-H: C=[C]CCc1cccc(SC)c1 + [H] | 4.675
C-H: [CH]=CCCc1cccc(SC)c1 + [H] | 4.832
C-H: C=CCCc1[c]c(SC)ccc1 + [H] | 4.857
C-H: C=CCCc1c[c]cc(SC)c1 + [H] | 4.869
C-H: C=CCCc1cc[c]c(SC)c1 + [H] | 4.873
C-H: C=CCCc1[c]ccc(SC)c1 + [H] | 4.907

**C=CCCc1cccc([N+](=O)[O-])c1**

C-C: [CH2]C=C + [CH2]c1cccc([N+](=O)[O-])c1 | 2.754
C-N: C=CCCc1c[c]ccc1 + O=[N+][O-] | 3.205
C-H: C=C[CH]Cc1cccc([N+](=O)[O-])c1 + [H] | 3.732
C-H: C=CC[CH]c1cccc([N+](=O)[O-])c1 + [H] | 3.834
C-C: [CH]=C + [CH2]Cc1cccc([N+](=O)[O-])c1 | 4.376
C-C: [CH2]CC=C + O=[N+]([O-])c1c[c]ccc1 | 4.523
C-H: C=[C]CCc1cccc([N+](=O)[O-])c1 + [H] | 4.681
C-H: [CH]=CCCc1cccc([N+](=O)[O-])c1 + [H] | 4.828
C-H: C=CCCc1[c]ccc([N+](=O)[O-])c1 + [H] | 4.903
C-H: C=CCCc1c[c]cc([N+](=O)[O-])c1 + [H] | 4.912
C-H: C=CCCc1[c]c([N+](=O)[O-])ccc1 + [H] | 4.997
C-H: C=CCCc1cc[c]c([N+](=O)[O-])c1 + [H] | 5.018